**Computed tautomeric equilibria (gas phase, 298.15 K, ±0.4 kcal/mol)**

tautomer A	tautomer B	ΔH (A to B) (kcal/mol)	ΔG (A to B) (kcal/mol)
CC(=O)OC(CCCl)=NO	CC(=O)OC(CCCl)N=O	12.5	12.7
C=C(O)OC(CCCl)=NO	CC(=O)OC(CCCl)N=O	-10.0	-10.8
C=C(O)OC(CCCl)N=O	CC(=O)OC(CCCl)N=O	-27.6	-27.6
C=C(O)OC(C=[N+]([O-])O)=NO	CC(=O)OC(C[N+](=O)[O-])N=O	-21.1	-22.6
C=C(O)OC(=C=[N+]([O-])O)NO	CC(=O)OC(C[N+](=O)[O-])N=O	-58.0	-59.2
CC(=O)OC(=C=[N+]([O-])O)NO	CC(=O)OC(C[N+](=O)[O-])N=O	-33.7	-34.7
C=C(O)OC(C[N+](=O)[O-])=NO	CC(=O)OC(C[N+](=O)[O-])N=O	-11.1	-11.8
C=C(O)OCC(=N)NO	CC(=O)OCC(N)N=O	-11.8	-13.9
C=C(O)OCC(N)=NO	CC(=O)OCC(N)N=O	-1.0	-2.0
C=C(O)OCC(N)N=O	CC(=O)OCC(N)N=O	-24.3	-25.0
CC(=O)OCC(N)=NO	CC(=O)OCC(N)N=O	26.2	25.4
C=C(O)OCC=NO	CC(=O)OCCN=O	-11.9	-12.4
C=C(O)OCCN=O	CC(=O)OCCN=O	-26.0	-26.4
CC(=O)OCC=NO	CC(=O)OCCN=O	14.3	14.2
CC(Br)=NO	CC(Br)N=O	18.0	17.6
CC(C#N)=NO	CC(C#N)N=O	18.0	17.8